# Computed reaction energies (isolated molecules, 298.15 K, ±3 kJ/mol)

{"reaction": "C=CC(SC=Cc1cccs1)N(C)C + O → CC(O)C(SC=Cc1cccs1)N(C)C", "type": "addition of water to the C=C bond", "reaction_enthalpy_kj_per_mol": -59.7, "gibbs_energy_of_reaction_kj_per_mol": -14.5}
{"reaction": "C=CC(SC=Cc1cccs1)N(C)C + ClCl → C=CC(SC=Cc1cc(Cl)cs1)N(C)C + Cl", "type": "chlorination of the aromatic ring", "reaction_enthalpy_kj_per_mol": -114.8, "gibbs_energy_of_reaction_kj_per_mol": -114.4}
{"reaction": "C=CC(SC=Cc1ccncc1)C(=C)C + C → C=CC(C=C)SC=Cc1ccncc1 + CC", "type": "exchange of groups with methane", "reaction_enthalpy_kj_per_mol": 25.5, "gibbs_energy_of_reaction_kj_per_mol": 20.8}
{"reaction": "C=CC(SC=Cc1ccncc1)C(=C)C + Cl → C=CC(SC=Cc1ccncc1)C(C)CCl", "type": "addition of hydrogen chloride to the C=C bond", "reaction_enthalpy_kj_per_mol": -53.8, "gibbs_energy_of_reaction_kj_per_mol": -7.5}
{"reaction": "C=CC(SC=Cc1ccncc1)C(=O)OC + Cl → C=CC(SCC(Cl)c1ccncc1)C(=O)OC", "type": "addition of hydrogen chloride to the C=C bond", "reaction_enthalpy_kj_per_mol": -46.0, "gibbs_energy_of_reaction_kj_per_mol": 2.7}
{"reaction": "C=CC(SC=Cc1ccncc1)C(=O)OC + Cl → C=CC(SC(Cl)Cc1ccncc1)C(=O)OC", "type": "addition of hydrogen chloride to the C=C bond", "reaction_enthalpy_kj_per_mol": -48.3, "gibbs_energy_of_reaction_kj_per_mol": 0.6}
{"reaction": "C=CC(SC=Cc1ccncc1)S(C)=O + O[N+](=O)[O-] → C=CC(SC=Cc1ccncc1[N+](=O)[O-])S(C)=O + O", "type": "nitration of the aromatic ring with nitric acid", "reaction_enthalpy_kj_per_mol": -108.7, "gibbs_energy_of_reaction_kj_per_mol": -101.0}
{"reaction": "C=CC(SC=Cc1ccncc1)S(C)=O + BrBr → C=CC(SC(Br)C(Br)c1ccncc1)S(C)=O", "type": "addition of bromine to the C=C bond", "reaction_enthalpy_kj_per_mol": -93.4, "gibbs_energy_of_reaction_kj_per_mol": -41.1}
{"reaction": "C=CC([SiH3])SC=CC#CC + [H][H] → C=CC([SiH3])SC=CC=CC", "type": "hydrogenation of the C#C bond to C=C", "reaction_enthalpy_kj_per_mol": -166.9, "gibbs_energy_of_reaction_kj_per_mol": -126.3}
{"reaction": "C=CC([SiH3])SC=CC#CC + Cl → CC#CC=CSC([SiH3])CCCl", "type": "addition of hydrogen chloride to the C=C bond", "reaction_enthalpy_kj_per_mol": -55.9, "gibbs_energy_of_reaction_kj_per_mol": -9.8}
{"reaction": "C=CC([SiH3])SC=CCc1ccccc1 + [H][H] → CCC([SiH3])SC=CCc1ccccc1", "type": "hydrogenation of the C=C bond", "reaction_enthalpy_kj_per_mol": -121.5, "gibbs_energy_of_reaction_kj_per_mol": -83.3}
{"reaction": "C=CC([SiH3])SC=CCc1ccccc1 + O → OCCC([SiH3])SC=CCc1ccccc1", "type": "addition of water to the C=C bond", "reaction_enthalpy_kj_per_mol": -41.2, "gibbs_energy_of_reaction_kj_per_mol": 13.5}
{"reaction": "C=CC=CSC(C=C)C(=O)OC + C → C=C + C=CC=CSC(C)C(=O)OC", "type": "exchange of groups with methane", "reaction_enthalpy_kj_per_mol": 14.7, "gibbs_energy_of_reaction_kj_per_mol": 11.3}
{"reaction": "C=CC=CSC(C=C)C(=O)OC + [H][H] → C=CCCSC(C=C)C(=O)OC", "type": "hydrogenation of the C=C bond", "reaction_enthalpy_kj_per_mol": -98.3, "gibbs_energy_of_reaction_kj_per_mol": -60.7}
{"reaction": "C=CC=CSCC=C + C=C → C=CCSC1C=CCCC1", "type": "Diels-Alder reaction with ethylene", "reaction_enthalpy_kj_per_mol": -165.9, "gibbs_energy_of_reaction_kj_per_mol": -104.8}
{"reaction": "C=CC=CSCC=C + C → C=CC + C=CC=CSC", "type": "exchange of groups with methane", "reaction_enthalpy_kj_per_mol": 16.2, "gibbs_energy_of_reaction_kj_per_mol": 7.4}